**Geometry, computed (isolated molecules, Å, at the energy minimum)**

**C=CC/C(O)=C\C(=O)CCF, C8H11FO2**

22
C=CC/C(O)=C\C(=O)CCF C8H11FO2
C -0.1700 0.8933 0.8575
H -2.5264 0.3275 3.6436
H 2.2582 0.2565 -2.2757
H 0.2162 -0.9197 3.0865
H 1.0172 1.8055 -0.5831
C 0.4296 0.9280 -0.3486
F 1.9280 -0.7199 -4.6744
H -2.0740 0.0891 1.2873
C -1.5636 -0.1242 3.8468
C 1.2206 0.1222 -2.5887
O -0.3127 -1.1385 -1.2863
H -0.8785 -1.1015 0.7986
C 0.3636 -0.1227 -1.3647
H 0.9145 1.0625 -3.0524
O -0.0187 1.9648 1.6645
H -0.3913 1.7508 2.5290
H 1.4522 -1.9485 -3.1535
C 1.1163 -1.0075 -3.5823
H 0.0980 -1.1296 -3.9429
C -0.7392 -0.4623 2.8545
H -1.3104 -0.3127 4.8799
C -1.0297 -0.2132 1.4044

Rotational constants (GHz): 3.360, 0.387, 0.355

**C=CC/C(O)=C/C(=O)CCN, C8H13NO2**

24
C=CC/C(O)=C/C(=O)CCN C8H13NO2
H -2.0921 -4.1520 1.6039
H 1.4136 3.8224 -2.0939
H -2.3126 -0.7108 -0.7238
C -1.6471 -1.3996 -0.1956
H 0.4961 0.4514 2.2272
H 0.1395 0.3974 -1.1617
H 2.9806 1.9603 0.4422
H 2.5692 0.9944 -1.8838
C 2.1599 1.9352 -1.5334
O -0.6817 -0.6511 1.8584
H 1.6762 3.0995 0.1923
H -1.0686 -1.9275 -0.9567
O 1.1704 1.1066 1.9120
H -3.0091 -1.8448 1.3939
C 0.1856 0.3395 -0.0860
N -1.5515 -3.4052 1.1901
C 1.0700 1.1216 0.5891
C -0.6933 -0.5623 0.6209
H -3.1591 -2.8879 -0.0190
H 1.9624 2.7251 -3.4760
C 1.8273 2.8754 -2.4150
C 2.0156 2.0907 -0.0534
H -1.0093 -2.9885 1.9357
C -2.4420 -2.3897 0.6326

Rotational constants (GHz): 2.296, 0.484, 0.421

**C=CC/C(O)=C\C(=O)CCN, C8H13NO2**

24
C=CC/C(O)=C\C(=O)CCN C8H13NO2
C 0.6508 -0.1864 -1.4619
H -3.3032 -1.7129 2.6319
C 1.1245 1.2130 -1.1845
C -1.9094 -1.4454 1.0429
O 1.2074 -0.7825 -2.5403
H 4.3278 1.9660 -2.3430
C -0.2734 -0.8806 -0.7713
H 0.7697 1.5102 -0.2022
C -0.9997 -0.4105 0.4115
H -1.0853 0.0982 3.1288
H -1.3125 -2.3320 1.2697
O -0.9152 0.7165 0.8801
H -3.1830 -0.0538 2.0472
H -0.4888 -1.8841 -1.1136
H 0.6589 1.8739 -1.9210
H -2.6401 -1.7426 0.2850
H 3.1941 0.8129 -0.5269
H -2.0990 -0.5337 4.2294
C -2.6031 -0.9488 2.2948
C 3.2492 1.9312 -2.2949
H 2.6980 2.4427 -3.0741
C 2.6169 1.3103 -1.2983
N -1.6251 -0.7266 3.3577
H 1.9405 -0.2351 -2.8470

Rotational constants (GHz): 2.605, 0.461, 0.412

**C=CC/C(O)=C/C(=O)CN, C7H11NO2**

21
C=CC/C(O)=C/C(=O)CN C7H11NO2
C -1.1510 0.8162 0.8728
H 0.0897 1.2559 2.5487
H -2.3086 -0.4107 -0.5954
H 3.8931 -1.4294 -1.2437
H 0.9015 0.3469 0.2703
C 1.8912 -0.9658 -1.7068
H 0.3620 -2.4567 -1.6241
H 2.6747 -2.8041 -1.0427
O -2.3619 0.6328 0.6959
H -2.1145 1.5010 3.3674
H 2.1188 0.0616 -1.9673
H -2.4685 2.6420 2.2925
H 0.1135 -1.2482 -2.8637
H -0.1802 2.5966 1.4691
C 0.4639 -1.3906 -1.8383
O -1.7641 -0.9209 -1.2475
C -0.4975 -0.6587 -0.9522
N -1.7089 2.2683 2.8474
C -0.1428 0.1762 0.0611
C 2.8715 -1.7738 -1.3087
C -0.6819 1.7614 1.9654

Rotational constants (GHz): 2.531, 0.641, 0.525

**C=CC/C(O)=C/C(=O)COC, C8H12O3**

23
C=CC/C(O)=C/C(=O)COC C8H12O3
O -1.2078 -0.4550 2.3695
O 2.4118 1.1060 -0.7438
H -0.2531 -0.6953 0.0912
O 1.8854 1.1981 1.7490
H -0.0018 0.8896 3.3941
H -3.0496 0.1224 1.7729
H -1.3586 -0.1884 -3.4767
H 0.3860 -2.1897 -1.9507
H 2.4810 1.3389 0.2197
H 2.0672 -0.4161 -2.6843
H -1.7394 1.1512 1.1577
C 0.1119 -1.2408 -2.3975
H 0.5907 -0.7675 3.2242
H -1.7366 -1.9589 -3.1055
C 1.1015 -0.1282 -2.2623
C 0.0611 0.0365 2.7118
H 0.7690 0.7485 -2.8227
C 1.3601 0.3080 -0.8518
C 0.9178 0.4551 1.5283
C -2.0996 0.5857 2.0214
C -1.0560 -1.1241 -3.0254
H -2.2390 1.2722 2.8607
C 0.5978 -0.0483 0.2200

Rotational constants (GHz): 1.363, 0.716, 0.504

**C=CC/C(O)=C/C(=O)Cc1ccc(N)cc1, C13H15NO2**

31
C=CC/C(O)=C/C(=O)Cc1ccc(N)cc1 C13H15NO2
H -0.5695 -0.2224 2.7116
C -0.9445 1.3935 1.3763
C -3.0792 0.6641 -1.7419
H -1.5151 -0.7409 -2.4028
C 3.1726 0.5503 0.2233
H -2.8551 -2.7635 -2.3100
H 5.2303 -0.6360 -0.7888
H 2.6290 -2.7813 0.4604
H 0.7033 -1.9731 1.7583
C -2.5517 -0.6913 -2.0895
H 3.8611 1.2621 -0.2139
H -4.3114 -1.7885 -1.7229
C 3.3865 -0.8179 0.0370
C 2.4811 -1.7177 0.5981
C -3.2760 -1.8070 -2.0371
C -2.3874 1.3208 -0.5858
H 1.9341 2.0638 1.0849
C -0.0175 0.6180 2.2871
C -1.5601 0.6803 0.2819
H -1.3550 -0.3695 0.1464
C 2.0849 0.9992 0.9555
N 4.4496 -1.2696 -0.7492
O -2.6728 2.6130 -0.4780
H 0.2806 1.2829 3.0961
H -4.1449 0.6103 -1.5088
C 1.1770 0.1041 1.5234
H 4.7519 -2.2055 -0.5361
O -1.1368 2.6016 1.5698
H -2.9819 1.3429 -2.5924
H -2.1757 2.9343 0.3183
C 1.3926 -1.2568 1.3290

Rotational constants (GHz): 0.717, 0.297, 0.243